Calculated positions (Å), a relaxed molecule. Atoms in the order of the SMILES, hydrogens last

# O=C=COC(F)(F)F

atom,x (Å),y (Å),z (Å)
O1,-2.292,0.803,-1.674
C2,-1.441,0.862,-0.890
C3,-0.476,0.960,0.009
O4,-0.234,-0.124,0.854
C5,0.821,-0.890,0.480
F6,0.619,-1.484,-0.693
F7,0.980,-1.816,1.402
F8,1.943,-0.182,0.379
H9,0.080,1.872,0.134